Conformers (computed, gas phase, atoms numbered as in the SMILES, hydrogens last, machine-learned potential, ±0.1 kcal/mol)

**CO/C(CC(F)(F)F)=N\CF**

conformer,shape,ΔE (kcal/mol)
1,C1-O2-C3-C4 17°; O2-C3-C4-C5 84°; C3-C4-C5-F6 -178°; C3-N9-C10-F11 175°,0.00
2,C1-O2-C3-C4 -2°; O2-C3-C4-C5 180°; C3-C4-C5-F6 61°; C3-N9-C10-F11 179°,1.42
3,C1-O2-C3-C4 -150°; O2-C3-C4-C5 78°; C3-C4-C5-F6 60°; C3-N9-C10-F11 50°,2.33
4,C1-O2-C3-C4 -13°; O2-C3-C4-C5 -88°; C3-C4-C5-F6 59°; C3-N9-C10-F11 68°,2.42
5,C1-O2-C3-C4 159°; O2-C3-C4-C5 89°; C3-C4-C5-F6 -178°; C3-N9-C10-F11 -51°,3.41

18
CO/C(CC(F)(F)F)=N\CF conformer 1, 0.00 kcal/mol
C -1.388 -1.045 -1.222
O -0.756 -0.973 0.055
C 0.371 -0.233 0.216
C 0.752 0.804 -0.806
C 0.063 2.131 -0.584
F 0.410 2.997 -1.543
F 0.383 2.674 0.586
F -1.274 2.020 -0.619
N 1.093 -0.377 1.243
C 0.688 -1.358 2.200
F 1.652 -1.432 3.177
H -1.756 -0.074 -1.541
H -2.225 -1.721 -1.088
H -0.710 -1.459 -1.968
H 1.818 0.980 -0.710
H 0.534 0.492 -1.825
H 0.596 -2.347 1.750
H -0.251 -1.079 2.679

18
CO/C(CC(F)(F)F)=N\CF conformer 2, 1.42 kcal/mol
C 0.576 -0.554 -2.217
O 0.906 0.271 -1.104
C 0.186 0.184 0.049
C -0.980 -0.763 0.065
C -1.734 -0.823 1.373
F -2.272 0.342 1.715
F -0.983 -1.257 2.380
F -2.748 -1.698 1.233
N 0.494 0.888 1.048
C 1.614 1.765 0.915
F 1.769 2.456 2.092
H 0.701 -1.609 -1.980
H -0.438 -0.368 -2.567
H 1.276 -0.280 -2.999
H -1.704 -0.484 -0.701
H -0.653 -1.778 -0.154
H 2.535 1.211 0.731
H 1.456 2.495 0.120

18
CO/C(CC(F)(F)F)=N\CF conformer 3, 2.33 kcal/mol
C -0.102 0.009 -2.057
O -0.791 0.333 -0.848
C -0.115 0.374 0.317
C -1.036 0.005 1.449
C -1.267 -1.483 1.551
F -0.125 -2.149 1.749
F -1.835 -1.995 0.455
F -2.074 -1.757 2.582
N 1.086 0.681 0.587
C 2.021 1.183 -0.369
F 1.493 2.240 -1.104
H 0.464 0.856 -2.431
H -0.880 -0.256 -2.764
H 0.546 -0.851 -1.896
H -0.604 0.334 2.388
H -2.007 0.474 1.300
H 2.350 0.419 -1.074
H 2.876 1.583 0.167

18
CO/C(CC(F)(F)F)=N\CF conformer 4, 2.42 kcal/mol
C 0.552 1.602 1.266
O -0.051 0.311 1.195
C 0.141 -0.475 0.119
C 0.747 0.093 -1.138
C -0.282 0.691 -2.070
F -0.983 1.674 -1.486
F -1.153 -0.210 -2.508
F 0.324 1.223 -3.139
N -0.197 -1.699 0.120
C -0.780 -2.211 1.333
F -2.022 -1.648 1.561
H 1.639 1.527 1.236
H 0.193 2.253 0.473
H 0.249 2.004 2.226
H 1.487 0.863 -0.939
H 1.218 -0.726 -1.671
H -0.930 -3.281 1.223
H -0.154 -1.992 2.199

**C=C(/C=C/S(C)(=O)=O)c1ccc(OC)cc1**

conformer,shape,ΔE (kcal/mol)
1,C1-C2-C3-C4 171°; C3-C4-S5-C6 114°; C1-C2-C9-C10 129°; C11-C12-O13-C14 -1°,0.00
2,C1-C2-C3-C4 -171°; C3-C4-S5-C6 -112°; C1-C2-C9-C10 51°; C11-C12-O13-C14 -1°,0.09
3,C1-C2-C3-C4 170°; C3-C4-S5-C6 -115°; C1-C2-C9-C10 128°; C11-C12-O13-C14 0°,0.47
4,C1-C2-C3-C4 -39°; C3-C4-S5-C6 114°; C1-C2-C9-C10 149°; C11-C12-O13-C14 -180°,2.09